Car cut from silicon, H48Si37, heated, 1.5 ps at each temperature, computed

temperature (K),bonds left from before heating,pieces,outcome
300,100%,1,holds its shape
700,100%,1,holds its shape
1100,100%,1,holds its shape
1600,100%,1,holds its shape
2200,100%,1,holds its shape

* * *

Horse cut from gold, Au56

Root-mean-square spreads of the atoms along three axes (Å): as cut 5.8 × 3.2 × 1.8, relaxed 4.1 × 2.3 × 2.2

Energy released: 23.1 eV, error not measured

As cut (Å):
Au -10.12 2.00 -0.01
Au -8.10 -0.01 0.04
Au -8.08 2.02 2.05
Au -6.08 -2.03 -4.07
Au -6.05 -2.02 -0.04
Au -6.07 0.03 -6.07
Au -6.07 0.02 -2.07
Au -6.06 -0.02 2.03
Au -6.07 1.99 -4.07
Au -6.06 2.05 -0.02
Au -6.08 4.05 -6.07
Au -6.08 4.02 -2.04
Au -4.02 -2.02 -6.09
Au -4.05 -2.01 -2.01
Au -4.04 -0.02 -4.06
Au -4.04 0.01 0.03
Au -4.08 1.99 -6.05
Au -4.01 2.02 -2.04
Au -4.07 2.01 2.02
Au -4.06 4.09 -4.02
Au -4.06 4.06 0.02
Au -1.99 0.03 -2.03
Au -2.01 0.05 2.04
Au -2.03 2.02 0.04
Au -0.03 0.01 -0.02
Au 0.04 2.01 -2.01
Au -0.02 2.04 2.00
Au 2.04 0.04 -2.02
Au 2.01 0.00 2.02
Au 2.01 2.02 -0.02
Au 4.07 -2.01 -2.03
Au 4.04 0.04 -4.05
Au 4.03 0.00 0.03
Au 4.04 2.02 -6.04
Au 4.05 2.06 -2.02
Au 4.04 2.00 2.02
Au 4.04 4.04 -4.07
Au 4.04 4.06 -0.01
Au 6.11 -2.04 -4.05
Au 6.08 -2.00 0.02
Au 6.09 -0.01 -6.06
Au 6.05 -0.02 -2.01
Au 6.05 -0.03 2.01
Au 6.07 1.99 -4.03
Au 6.05 2.02 0.02
Au 6.03 1.97 4.03
Au 6.06 4.08 -6.11
Au 6.08 4.02 -2.06
Au 6.08 4.07 2.03
Au 8.11 0.02 0.04
Au 8.11 -0.00 4.04
Au 8.10 -0.01 8.13
Au 8.07 2.05 2.05
Au 8.03 2.01 6.06
Au 10.11 0.03 6.08
Au 10.14 2.01 8.07

Relaxed (Å):
Au (-6.35, 2.71, -0.32); Au (-5.98, 0.02, -0.80); Au (-5.80, 1.11, 1.82); Au (-3.21, -1.24, -5.39); Au (-4.76, -2.33, -1.13); Au (-3.56, 1.35, -4.72); Au (-4.92, -0.66, -3.30); Au (-4.17, -0.97, 1.21); Au (-5.10, 2.00, -2.63); Au (-3.76, 1.56, -0.12); Au (-3.32, 3.82, -3.65); Au (-4.09, 4.18, -1.04); Au (-1.54, 0.80, -6.40); Au (-2.72, -2.40, -2.97); Au (-0.78, -0.66, -4.27); Au (-2.22, -2.17, -0.24); Au (-0.99, 2.41, -4.31); Au (-2.48, 0.21, -2.16); Au (-3.20, 1.34, 2.58); Au (-1.72, 2.90, -1.67); Au (-2.33, 3.59, 1.04); Au (-0.18, -2.06, -2.06); Au (-1.62, -0.88, 2.27); Au (-1.07, 0.71, 0.14); Au (0.29, -1.94, 0.64); Au (0.32, 0.95, -2.37); Au (-0.63, 2.12, 2.61); Au (2.14, -3.02, -1.01); Au (0.98, -0.02, 2.51); Au (0.23, 3.23, 0.21); Au (4.72, -3.07, -0.14); Au (2.15, -0.96, -2.83); Au (2.89, -1.66, 1.27); Au (3.01, 1.62, -2.62); Au (0.79, 3.63, -2.55); Au (2.05, 2.65, 2.11); Au (2.56, 5.70, -2.39); Au (2.75, 3.66, -0.58); Au (4.19, -2.78, -2.81); Au (5.50, -0.84, 1.21); Au (4.57, -0.31, -3.85); Au (5.81, -0.95, -1.49); Au (3.61, 0.48, 2.71); Au (5.83, 1.60, -2.47); Au (1.79, 0.65, -0.10); Au (4.05, 2.84, 3.98); Au (4.53, 3.90, -2.72); Au (4.68, 5.73, -0.67); Au (4.36, 1.52, 0.07); Au (7.16, 0.96, -0.10); Au (6.05, 1.56, 2.44); Au (6.39, 4.09, 3.44); Au (6.52, 3.59, -0.82); Au (4.38, 4.04, 1.52); Au (8.01, 3.08, 1.40); Au (6.66, 5.50, 1.11)